Relaxed molecules, calculated positions (Å). Atoms in the order of the SMILES, hydrogens last

O=C(O)C/C=C/C=C\F

Positions:
O1 0.187 2.944 0.294
C2 -0.310 2.465 -0.689
O3 -1.108 3.167 -1.520
C4 -0.118 1.053 -1.180
C5 0.509 0.170 -0.154
C6 0.012 -1.022 0.196
C7 0.640 -1.877 1.186
C8 0.174 -3.066 1.561
F9 -0.947 -3.580 1.031
H10 -1.161 4.059 -1.156
H11 -1.077 0.662 -1.518
H12 0.514 1.129 -2.069
H13 1.411 0.538 0.319
H14 -0.899 -1.385 -0.265
H15 1.548 -1.540 1.665
H16 0.624 -3.717 2.294

C5=C6 E: C4 and C7 on opposite sides
C7=C8 Z: C6 and F9 on the same side

[N-]=[N+]=NCc1ccncc1

Positions:
N1 -2.249 0.449 2.451
N2 -2.169 0.816 1.382
N3 -2.209 1.201 0.208
C4 -0.874 1.513 -0.350
C5 0.051 0.329 -0.311
C6 -0.197 -0.796 -1.095
C7 0.662 -1.881 -1.002
N8 1.728 -1.920 -0.195
C9 1.954 -0.842 0.555
C10 1.151 0.296 0.534
H11 -0.433 2.356 0.186
H12 -1.066 1.821 -1.373
H13 -1.048 -0.828 -1.762
H14 0.490 -2.765 -1.602
H15 2.817 -0.887 1.206
H16 1.389 1.139 1.169

CC#CCN(C=O)CCCl

Positions:
C1 1.060 -3.319 1.648
C2 1.125 -1.980 1.073
C3 1.183 -0.874 0.593
C4 1.212 0.472 0.013
N5 0.058 0.741 -0.825
C6 0.170 0.846 -2.169
O7 -0.770 1.024 -2.921
C8 -1.265 0.782 -0.234
C9 -1.828 2.184 -0.164
Cl10 -0.828 3.233 0.884
H11 1.157 -3.278 2.732
H12 0.111 -3.792 1.408
H13 1.860 -3.945 1.257
H14 2.105 0.593 -0.601
H15 1.260 1.217 0.807
H16 1.208 0.762 -2.522
H17 -1.939 0.182 -0.848
H18 -1.206 0.339 0.758
H19 -2.829 2.176 0.259
H20 -1.846 2.639 -1.149

CC(=O)CC(C(=O)O)C(=O)O

Positions:
C1 -2.356 1.449 0.198
C2 -1.078 0.759 -0.173
O3 -0.484 0.990 -1.205
C4 -0.536 -0.260 0.806
C5 0.880 -0.664 0.427
C6 1.830 0.530 0.627
O7 1.592 1.349 1.473
O8 2.933 0.572 -0.107
C9 0.973 -1.322 -0.930
O10 1.945 -1.302 -1.651
O11 -0.115 -2.035 -1.230
H12 -3.120 0.717 0.461
H13 -2.181 2.066 1.080
H14 -2.697 2.071 -0.622
H15 -1.202 -1.123 0.814
H16 -0.533 0.169 1.806
H17 1.227 -1.426 1.132
H18 2.872 -0.107 -0.808
H19 0.047 -2.434 -2.095

CC(=O)O/C=C\OCCCO

Positions:
C1 3.003 -0.800 1.447
C2 2.248 -1.558 0.405
O3 2.185 -2.749 0.280
O4 1.598 -0.686 -0.422
C5 0.762 -1.242 -1.367
C6 -0.227 -0.503 -1.859
O7 -0.406 0.796 -1.486
C8 -1.776 1.150 -1.273
C9 -2.276 0.688 0.083
C10 -1.505 1.301 1.243
O11 -0.209 0.757 1.407
H12 3.700 -0.115 0.971
H13 2.297 -0.209 2.029
H14 3.534 -1.495 2.086
H15 0.961 -2.256 -1.669
H16 -0.898 -0.900 -2.610
H17 -2.385 0.735 -2.082
H18 -1.804 2.236 -1.340
H19 -3.328 0.975 0.165
H20 -2.226 -0.401 0.152
H21 -2.029 1.108 2.177
H22 -1.454 2.389 1.111
H23 0.232 0.779 0.553

C5=C6 Z: O4 and O7 on the same side

N#CC/C=C/C=C\C=C\O

Positions:
N1 0.769 3.464 -0.839
C2 1.287 3.005 0.086
C3 1.922 2.386 1.248
C4 1.500 0.957 1.455
C5 0.637 0.291 0.678
C6 0.256 -1.087 0.912
C7 -0.610 -1.793 0.156
C8 -1.313 -1.322 -1.017
C9 -2.155 -2.118 -1.691
O10 -2.861 -1.781 -2.796
H11 1.682 2.985 2.128
H12 3.004 2.449 1.117
H13 1.952 0.465 2.308
H14 0.200 0.808 -0.168
H15 0.707 -1.577 1.765
H16 -0.809 -2.820 0.443
H17 -1.161 -0.304 -1.361
H18 -2.346 -3.139 -1.394
H19 -2.662 -0.870 -3.030

C4=C5 E: C3 and C6 on opposite sides
C6=C7 Z: C5 and C8 on the same side
C8=C9 E: C7 and O10 on opposite sides